Conformers, computed (isolated molecules, atoms numbered as in the SMILES, hydrogens last, ±0.4 kJ/mol):

NC(=O)[C@@]12CCCCC[C@]1(C(F)(F)F)[C@H]2C(=O)Nc1ccccc1

conformer,shape,relative energy (kJ/mol)
1,H25-N1-C2-O3 10°; N1-C2-C4-C5 -90°; C9-C10-C11-F12 -55°; C10-C15-C16-O17 -68°; C15-C16-N18-C19 -180°; hydrogen bond N18-H···O3 1.87 Å,0.00
2,H25-N1-C2-O3 10°; N1-C2-C4-C5 -81°; C9-C10-C11-F12 -57°; C10-C15-C16-O17 -69°; C15-C16-N18-C19 180°; hydrogen bond N18-H···O3 1.84 Å,4.87
3,H25-N1-C2-O3 -166°; N1-C2-C4-C5 100°; C9-C10-C11-F12 179°; C10-C15-C16-O17 127°; C15-C16-N18-C19 -179°; hydrogen bond N1-H···O17 1.90 Å,7.16
4,H25-N1-C2-O3 -9°; N1-C2-C4-C5 99°; C9-C10-C11-F12 179°; C10-C15-C16-O17 129°; C15-C16-N18-C19 -178°; hydrogen bond N1-H···O17 1.89 Å,7.83

O[C@@H](F)CF

conformer,shape,relative energy (kJ/mol)
1,H6-O1-C2-F3 -75°; O1-C2-C4-F5 -48°,0.00
2,H6-O1-C2-F3 68°; O1-C2-C4-F5 176°,3.64
3,H6-O1-C2-F3 77°; O1-C2-C4-F5 70°,4.37
4,H6-O1-C2-F3 -72°; O1-C2-C4-F5 62°,6.31

NC(=O)C/C=C/c1cccc(F)c1

conformer,shape,relative energy (kJ/mol)
1,H14-N1-C2-O3 -1°; N1-C2-C4-C5 -29°; C2-C4-C5-C6 109°; C5-C6-C7-C8 168°,0.00
2,H14-N1-C2-O3 4°; N1-C2-C4-C5 -29°; C2-C4-C5-C6 112°; C5-C6-C7-C8 11°,0.49
3,H14-N1-C2-O3 5°; N1-C2-C4-C5 130°; C2-C4-C5-C6 -128°; C5-C6-C7-C8 -11°,3.31
4,H14-N1-C2-O3 168°; N1-C2-C4-C5 101°; C2-C4-C5-C6 -123°; C5-C6-C7-C8 172°,3.67
5,H14-N1-C2-O3 166°; N1-C2-C4-C5 83°; C2-C4-C5-C6 12°; C5-C6-C7-C8 -179°,6.99

NC(=O)C/C=C\c1cccc(F)c1

conformer,shape,relative energy (kJ/mol)
1,H14-N1-C2-O3 -4°; N1-C2-C4-C5 -21°; C2-C4-C5-C6 103°; C5-C6-C7-C8 -39°,0.00
2,H14-N1-C2-O3 -4°; N1-C2-C4-C5 110°; C2-C4-C5-C6 107°; C5-C6-C7-C8 -44°,1.49
3,H14-N1-C2-O3 -173°; N1-C2-C4-C5 126°; C2-C4-C5-C6 -114°; C5-C6-C7-C8 -134°,3.45
4,H14-N1-C2-O3 169°; N1-C2-C4-C5 83°; C2-C4-C5-C6 -102°; C5-C6-C7-C8 -57°,4.66

C(=N/c1ccnnc1)/[C@@]12CCC[C@@H]1CNCN2

conformer,shape,relative energy (kJ/mol)
1,C1-N2-C3-C4 114°; N2-C1-C9-C10 99°; C1 on C9 axial; C10 on C9 equatorial; C12 on C13 axial,0.00
2,C1-N2-C3-C4 -105°; N2-C1-C9-C10 -87°; C1 on C9 axial; C10 on C9 equatorial; C12 on C13 axial,2.51
3,C1-N2-C3-C4 83°; N2-C1-C9-C10 -78°; C1 on C9 axial; C10 on C9 equatorial; C12 on C13 axial,3.66
4,C1-N2-C3-C4 84°; N2-C1-C9-C10 55°; C1 on C9 axial; C10 on C9 equatorial; C12 on C13 axial,6.34

C(=N/c1ccnnc1)/[C@@]12CCC[C@H]1CNCN2

conformer,shape,relative energy (kJ/mol)
1,C1-N2-C3-C4 114°; N2-C1-C9-C10 99°; C1 on C9 axial; C10 on C9 equatorial; C12 on C13 equatorial,0.00
2,C1-N2-C3-C4 -78°; N2-C1-C9-C10 93°; C1 on C9 axial; C10 on C9 equatorial; C12 on C13 equatorial,0.56
3,C1-N2-C3-C4 116°; N2-C1-C9-C10 98°; C1 on C9 axial; C10 on C9 equatorial; C12 on C13 equatorial,3.47
4,C1-N2-C3-C4 116°; N2-C1-C9-C10 98°; C1 on C9 axial; C10 on C9 equatorial; C12 on C13 equatorial,5.91
5,C1-N2-C3-C4 85°; N2-C1-C9-C10 69°; C1 on C9 axial; C10 on C9 equatorial; C12 on C13 equatorial,7.72